# Enthalpies of isomers (computed, isolated molecules, 298.15 K)

## C10H14N2 (±0.01 eV)

isomer	relative enthalpy (eV)
CN(/C=C\c1ccccc1)CN	0.211
CN(/C=C/c1ccccc1)CN	0.000

## C8H13ClN2O (±0.01 eV)

isomer	relative enthalpy (eV)
CC(=O)[C@@H]1C[C@@H]2[C@@H](NCN)[C@@]21Cl	0.033
CC(=O)[C@@H]1C[C@H]2[C@@H](NCN)[C@@]12Cl	0.000

## C10H16N4O3 (±0.03 eV)

isomer	relative enthalpy (eV)
COC(=O)[C@@H]1CCC[C@H](Cc2nnn[nH]2)CO1	1.550
CC(=O)[C@@H](C)c1[nH]nc(CCN)c1OC(N)=O	0.000